**Geometry and vibrations, calculated (isolated molecules, Å, at the energy minimum)**

C#Cc1cnnn1C[C@@H](O)[C@@H]1CCCC[C@H](C(N)=O)C1, C14H20N4O2

40
C14H20N4O2
N -2.231 -0.787 -0.378
C -0.119 0.756 -3.206
H -2.164 1.538 0.557
H -1.987 0.903 -3.994
H -0.165 2.107 1.710
C 2.868 -0.622 -1.117
C 3.115 0.450 -0.052
H 0.333 -0.596 0.438
C 2.037 -0.125 -2.298
C 2.041 0.555 1.033
H 2.407 -1.505 -0.665
H 4.067 0.259 0.447
N -2.211 -0.473 0.924
H 1.021 2.011 -0.919
C -2.785 -1.527 4.283
C -0.344 1.026 1.624
C 0.586 0.462 0.548
H 3.229 1.413 -0.554
H -0.653 1.520 -0.871
H 2.182 1.506 1.560
H 2.493 0.779 -2.705
C -1.835 0.866 1.343
C -2.745 -2.555 0.749
H -1.902 -0.015 -2.517
H -3.028 -3.578 0.914
N -1.442 0.462 -3.275
H 0.799 0.387 3.067
H 2.219 -0.241 1.761
H 0.065 -0.756 -1.726
N -2.552 -2.049 -0.489
H -2.883 -1.515 5.340
H 3.832 -0.949 -1.508
H 2.066 -0.867 -3.098
H -2.380 1.092 2.257
C 0.367 1.143 -0.808
C -2.532 -1.556 1.677
O 0.450 1.446 -4.033
C -2.654 -1.537 3.084
C 0.578 0.174 -1.984
O -0.142 0.400 2.883

Harmonic vibrations (cm^-1): 26, 47, 50, 66, 82, 98, 103, 128, 140, 170, 198, 219, 249, 264, 268, 284, 299, 324, 362, 373, 389, 414, 441, 446, 466, 498, 507, 533, 595, 619, 626, 627, 646, 683, 694, 707, 747, 766, 788, 816, 853, 856, 869, 905, 910, 947, 977, 984, 992, 1038, 1048, 1059, 1081, 1103, 1106, 1120, 1141, 1152, 1160, 1174, 1201, 1218, 1229, 1238, 1254, 1268, 1278, 1296, 1307, 1319, 1331, 1344, 1355, 1364, 1373, 1379, 1383, 1390, 1398, 1400, 1405, 1434, 1440, 1469, 1479, 1492, 1496, 1498, 1502, 1517, 1565, 1638, 1759, 2185, 2974, 2995, 3018, 3026, 3035, 3038, 3040, 3045, 3051, 3072, 3078, 3088, 3092, 3099, 3158, 3284, 3462, 3561, 3712, 3845
Zero-point energy: 9.182 eV
Entropy at 298.15 K (vibrations below 60 cm^-1 counted as 60): 591.1 J/(mol K)
Rotational constants (GHz): 0.514, 0.253, 0.200

C#Cc1cnnn1C[C@@H](O)[C@H]1CCCC[C@@H](C(N)=O)C1, C14H20N4O2

40
C14H20N4O2
N -1.877 -2.108 0.854
H 1.670 1.407 1.010
H -1.553 -1.055 -2.340
C -1.058 -2.222 1.930
O 3.339 -0.581 -0.309
C -0.846 2.335 0.703
H -3.510 -0.712 -0.410
C -1.902 -2.052 3.008
H 4.874 0.412 -1.995
H 0.190 3.102 -1.031
H -1.669 -2.069 4.057
C 1.537 -2.436 1.659
C -0.833 0.315 -0.883
H -0.795 2.555 1.771
C 0.617 -0.126 -1.090
H 2.536 2.568 0.028
C -1.074 0.833 0.540
C -1.561 -2.162 -0.564
H -2.214 -2.908 -1.013
C 3.047 0.304 -1.097
H 0.895 -0.820 -0.297
H 1.579 1.556 -2.027
C 0.342 -2.386 1.819
H -2.098 0.617 0.851
C -1.772 -0.832 -1.291
H -1.715 2.874 0.319
O -3.126 -0.436 -1.252
N 3.939 0.778 -2.003
C 0.408 2.881 0.017
H 0.660 3.839 0.475
C 1.681 0.971 -1.107
H -0.530 -2.496 -0.650
H -0.419 0.293 1.227
H -1.079 1.117 -1.587
N -3.157 -1.843 2.553
N -3.138 -1.881 1.246
C 1.629 1.960 0.069
H 3.703 1.514 -2.638
H 2.586 -2.425 1.482
H 0.697 -0.679 -2.032

Harmonic vibrations (cm^-1): 32, 42, 59, 64, 90, 110, 126, 139, 149, 177, 182, 186, 205, 234, 252, 273, 282, 310, 347, 367, 384, 443, 452, 473, 496, 508, 521, 549, 592, 599, 635, 645, 662, 685, 705, 716, 741, 762, 794, 824, 838, 855, 864, 901, 918, 926, 967, 987, 994, 1033, 1045, 1060, 1078, 1095, 1099, 1132, 1136, 1143, 1161, 1174, 1208, 1223, 1229, 1249, 1258, 1271, 1286, 1313, 1319, 1326, 1333, 1335, 1350, 1361, 1374, 1383, 1392, 1395, 1397, 1404, 1426, 1436, 1458, 1473, 1486, 1491, 1493, 1498, 1508, 1514, 1563, 1626, 1751, 2180, 3004, 3012, 3013, 3025, 3027, 3030, 3033, 3042, 3066, 3077, 3079, 3084, 3091, 3107, 3146, 3284, 3442, 3608, 3716, 3752
Zero-point energy: 9.185 eV
Entropy at 298.15 K (vibrations below 60 cm^-1 counted as 60): 590.7 J/(mol K)
Rotational constants (GHz): 0.531, 0.249, 0.217

CS(=O)(=O)C1=C[C@@H]1C=O, C5H6O3S

15
C5H6O3S
H 0.930 -2.409 1.415
C 0.543 -1.434 1.193
C 0.233 0.950 -1.804
O 1.578 2.018 0.151
O 2.557 0.065 -1.034
O -2.067 -0.965 -0.269
H 0.030 -0.025 -2.237
C -1.914 -0.684 0.897
C -0.574 -0.457 1.511
H 0.687 1.619 -2.533
H -0.669 1.388 -1.387
H -2.781 -0.573 1.569
H -0.574 0.045 2.473
C 0.598 -0.305 0.577
S 1.423 0.767 -0.523

Harmonic vibrations (cm^-1): 33, 85, 106, 133, 190, 198, 300, 326, 350, 416, 460, 521, 580, 740, 774, 794, 846, 928, 979, 985, 988, 1007, 1065, 1154, 1194, 1358, 1360, 1393, 1410, 1452, 1454, 1762, 1796, 2954, 3063, 3129, 3169, 3185, 3311
Zero-point energy: 2.848 eV
Entropy at 298.15 K (vibrations below 60 cm^-1 counted as 60): 407.1 J/(mol K)
Rotational constants (GHz): 2.588, 1.028, 0.924

COc1nc2nnnc(S[C@@H](C(=O)CCO)c3nn[nH]n3)c2s1, C10H10N8O3S2

33
C10H10N8O3S2
N -1.328 -5.025 0.911
C -1.420 -3.097 0.256
H -1.780 -0.611 -2.549
C 0.566 2.938 0.892
N -2.521 -3.730 -0.215
O 0.394 -2.723 -4.037
H 1.066 -2.700 -3.351
H 1.597 5.909 3.314
N -0.591 2.233 -0.934
C -0.333 -1.603 -1.391
C 0.545 1.664 1.456
C -1.118 -1.673 -0.062
O 0.872 -1.669 -1.406
H 0.301 -0.655 -3.906
H 3.142 5.520 2.530
C 1.652 3.371 2.716
C -0.101 0.678 0.725
C -0.354 -1.530 -3.895
N -0.000 3.209 -0.291
N -0.643 -3.897 0.973
H -1.024 -5.872 1.361
C 2.546 5.394 3.429
N -0.651 0.990 -0.452
S 1.361 1.656 2.975
S -0.198 -0.956 1.316
H -1.883 -2.368 -2.611
H -1.010 -1.471 -4.761
N -2.442 -4.963 0.213
H 3.079 5.743 4.305
C -1.185 -1.525 -2.626
O 2.315 3.992 3.668
N 1.206 3.909 1.630
H -2.059 -1.141 -0.182

Harmonic vibrations (cm^-1): 17, 23, 30, 38, 52, 66, 72, 106, 124, 132, 141, 146, 177, 184, 191, 203, 238, 263, 288, 332, 335, 356, 410, 423, 440, 479, 494, 521, 530, 542, 570, 610, 612, 660, 677, 681, 736, 750, 781, 789, 800, 847, 851, 854, 904, 972, 999, 1017, 1031, 1041, 1060, 1065, 1068, 1083, 1101, 1138, 1184, 1186, 1202, 1210, 1217, 1229, 1257, 1261, 1282, 1284, 1317, 1370, 1395, 1401, 1405, 1428, 1444, 1464, 1482, 1495, 1500, 1505, 1512, 1537, 1550, 1611, 1782, 3034, 3039, 3072, 3084, 3111, 3115, 3161, 3194, 3654, 3818
Zero-point energy: 6.189 eV
Entropy at 298.15 K (vibrations below 60 cm^-1 counted as 60): 641.5 J/(mol K)
Rotational constants (GHz): 0.438, 0.118, 0.100

C[C@@]1([Si](C)(C)C)NCC[C@@H](N)O1, C8H20N2OSi

32
C8H20N2OSi
C -0.224 -1.599 -1.847
N -2.858 1.128 1.390
C 0.627 0.340 0.598
H -1.283 -1.633 -1.594
H -0.107 1.331 -3.224
H 2.960 0.762 -1.752
H 1.154 -0.560 2.321
C -0.172 1.431 -2.139
C -0.358 -1.676 1.555
H -0.550 -2.187 0.613
H 1.679 2.205 0.282
C -1.590 -0.868 1.949
H -1.475 -0.475 2.963
Si 0.637 -0.028 -1.297
H -0.144 -2.445 2.295
H -2.696 1.498 2.318
H 0.305 2.370 -1.858
H 0.258 -2.484 -1.432
H -1.940 -0.057 -0.011
H -2.934 1.919 0.764
H 2.469 -0.503 -2.878
H -0.144 -1.663 -2.935
H -1.227 1.506 -1.871
H 2.942 -0.926 -1.233
H -2.488 -1.486 1.922
O -0.551 1.080 1.004
C 1.766 1.306 0.889
N 0.838 -0.849 1.400
C 2.421 -0.182 -1.836
H 1.709 1.604 1.938
C -1.752 0.308 1.007
H 2.728 0.836 0.702

Harmonic vibrations (cm^-1): 47, 92, 131, 143, 163, 172, 190, 200, 212, 227, 240, 254, 267, 282, 290, 305, 337, 369, 418, 449, 490, 532, 575, 628, 679, 682, 694, 703, 770, 772, 804, 827, 854, 860, 866, 875, 912, 929, 949, 979, 1045, 1071, 1110, 1114, 1149, 1186, 1225, 1244, 1272, 1285, 1288, 1294, 1317, 1360, 1382, 1390, 1403, 1450, 1457, 1459, 1463, 1468, 1474, 1476, 1479, 1488, 1498, 1506, 1513, 1671, 2997, 3024, 3028, 3028, 3029, 3033, 3067, 3095, 3101, 3108, 3109, 3110, 3115, 3116, 3120, 3122, 3144, 3466, 3502, 3587
Zero-point energy: 7.663 eV
Entropy at 298.15 K (vibrations below 60 cm^-1 counted as 60): 499.4 J/(mol K)
Rotational constants (GHz): 1.120, 0.635, 0.604